Calculated positions (Å) and forces (kJ/mol/Å, ±0.9), distorted molecules. Atoms in the order of the SMILES, hydrogens last

## CP(C)c1ccc([SiH3])cc1

Energy above the relaxed shape: 246.1 kJ/mol

atom x y z Fx Fy Fz
C1 -1.031 2.907 -1.141 416.8 -71.1 -50.6
P2 0.619 2.434 -0.248 -1.6 -224.3 -253.0
C3 0.370 2.877 1.437 233.8 -206.8 84.3
C4 0.355 0.532 -0.211 -166.0 233.7 176.7
C5 -0.801 0.002 0.431 450.5 -75.3 -231.7
C6 -0.790 -1.400 0.484 -636.1 135.9 283.6
C7 0.036 -2.258 -0.026 661.2 -177.5 -288.3
Si8 -0.035 -4.194 0.104 -20.4 198.3 -76.8
C9 1.300 -1.614 -0.682 -412.7 -279.7 233.0
C10 1.378 -0.273 -0.631 293.8 54.2 -312.9
H11 -1.692 2.517 -0.482 -276.8 -104.8 110.8
H12 -0.950 3.939 -1.139 -48.1 202.3 -4.8
H13 -0.920 2.537 -2.164 -52.5 -22.6 42.6
H14 -0.504 2.651 1.934 -180.8 -112.7 103.6
H15 0.319 3.871 1.302 28.4 384.1 21.2
H16 1.304 2.592 2.031 -135.9 46.4 -70.9
H17 -1.456 0.714 0.782 -183.9 60.8 95.5
H18 -1.731 -1.859 0.927 98.0 56.6 -20.6
H19 0.537 -4.630 1.420 -17.8 -13.3 -55.9
H20 -1.490 -4.375 -0.072 1.5 -54.9 31.2
H21 0.638 -4.657 -1.170 -5.3 -12.5 80.1
H22 1.959 -2.319 -1.121 89.8 -1.2 -40.7
H23 2.257 0.146 -1.259 -135.8 -15.4 143.5

## CC#C/C=C(/O)C[S@](C)=O

Energy above the relaxed shape: 121.0 kJ/mol

atom x y z Fx Fy Fz
C1 -3.480 1.010 1.239 334.6 272.9 -147.7
C2 -2.115 0.443 1.254 132.3 -147.0 28.9
C3 -1.010 -0.102 1.306 -138.8 33.6 -4.8
C4 0.233 -0.839 1.357 -449.4 -228.7 265.4
C5 1.298 -0.506 0.769 404.1 438.9 -278.0
O6 2.480 -1.107 0.906 61.1 -71.8 -46.0
C7 1.351 0.842 -0.020 -46.8 -153.3 -77.7
S8 1.897 0.467 -1.748 153.5 57.7 0.3
C9 0.656 -0.679 -2.246 209.0 -27.6 397.2
O10 3.214 -0.297 -1.618 -116.5 31.7 15.3
H11 -3.268 2.138 1.249 -89.5 -135.9 -4.7
H12 -3.996 0.749 0.356 -48.4 -17.4 -100.0
H13 -4.042 0.755 2.045 -135.6 -73.5 238.3
H14 0.297 -1.801 1.900 -45.3 64.1 -10.5
H15 2.991 -0.980 0.067 -19.0 2.7 38.3
H16 0.334 1.268 -0.134 65.6 -3.2 27.2
H17 2.100 1.563 0.324 -25.6 -27.1 11.4
H18 0.655 -1.488 -1.558 13.5 -86.6 62.0
H19 0.791 -1.023 -3.154 114.7 -138.9 -442.5
H20 -0.241 -0.262 -2.186 -373.3 209.5 27.5

## O=[N+]([O-])[C@H]1C=COC1

Energy above the relaxed shape: 160.3 kJ/mol

atom x y z Fx Fy Fz
O1 -0.578 2.018 -1.708 3.3 1.9 4.3
N2 -0.001 0.982 -1.423 -13.7 -3.4 -17.9
O3 0.441 0.172 -2.221 -1.7 2.4 5.1
C4 0.117 0.680 0.063 330.0 54.2 -73.1
C5 -0.940 -0.093 0.510 -1110.0 964.4 -63.9
C6 -0.824 -1.270 0.793 228.9 -725.5 152.0
O7 0.483 -1.595 0.669 160.3 -129.2 8.2
C8 1.180 -0.370 0.370 95.8 -25.4 -10.3
H9 0.303 1.651 0.511 -21.1 -5.3 8.1
H10 -2.111 0.447 0.541 337.6 -156.2 -8.4
H11 -1.466 -2.079 1.103 -13.0 28.7 -6.3
H12 1.745 -0.085 1.256 -0.5 -0.7 0.0
H13 1.845 -0.549 -0.468 4.3 -5.9 2.2